# Proton affinities of CC(=O)SCCO (calculated, gas phase, 298.15 K, ±0.4 kcal/mol)

| ion formed | atom | proton affinity (kcal/mol) |
| --- | --- | --- |
| CC(=[OH+])SCCO | O | 210.1 |
| CC(=O)[SH+]CCO | S | 192.1 |